Calculated geometry (isolated molecules, Å, at the energy minimum)

17
C6H6FNO3
C 0.322 1.056 -0.749
C 0.077 -0.448 -0.682
O 1.336 1.612 -1.083
C 2.083 -0.546 0.979
H 0.435 -0.917 -1.597
H 2.552 0.284 0.471
C -1.875 0.830 -0.021
H -1.933 -0.716 -1.489
C 0.797 -1.047 0.505
F -1.848 -1.533 0.329
H -0.881 2.681 -0.184
C -1.445 -0.546 -0.528
H 2.730 -1.224 1.519
O -2.914 1.127 0.498
O 0.862 -0.222 1.665
N -0.836 1.687 -0.339
H 0.538 -2.078 0.707
SMILES: O=C1NC(=O)[C@H](F)[C@@H]1[C@H]1CO1

21
C7H6F3NO4
O 1.348 1.262 2.740
C -0.612 0.200 -0.056
O -1.443 -0.934 -0.283
C 0.520 1.035 1.900
O 2.190 0.496 -0.792
H 1.262 -1.258 -1.570
H 2.669 -0.379 1.073
H 3.050 -1.410 -1.178
H 0.229 -1.022 1.492
C -1.910 -1.094 -1.538
H -0.876 2.574 2.235
C -1.408 1.319 0.631
O -2.498 1.722 0.340
N -0.615 1.787 1.662
C 0.509 -0.134 0.919
F -2.532 -0.020 -2.004
C 2.104 -0.926 -0.978
H -0.205 0.590 -0.991
F -0.921 -1.371 -2.403
C 1.882 -0.325 0.331
F -2.745 -2.112 -1.528
SMILES: O=C1NC(=O)[C@H](OC(F)(F)F)[C@H]1[C@H]1CO1

28
C12H11NO4
N -1.759 1.068 -2.685
H -0.421 -1.922 0.762
H -2.225 1.721 -3.295
O 0.856 0.101 -0.616
O -2.415 -1.799 0.017
H -0.092 -1.288 -2.374
C -1.913 -0.304 -2.799
C -0.886 1.465 -1.688
C 1.286 0.538 0.616
O -2.650 -0.863 -3.566
H 2.878 -0.884 0.539
C 0.668 1.558 1.328
H -1.299 -3.525 0.569
C 2.303 1.288 3.090
C 2.416 -0.100 1.121
H -0.169 2.094 0.906
C 2.922 0.280 2.356
H -1.113 0.205 0.016
C -1.183 -2.498 0.250
C -1.585 -2.117 -1.099
H 2.695 1.580 4.053
H 0.704 2.717 3.124
H -1.998 -2.870 -1.759
C 1.181 1.921 2.571
H 3.797 -0.218 2.748
O -0.525 2.592 -1.480
C -0.958 -0.944 -1.801
C -0.516 0.203 -0.902
SMILES: O=C1NC(=O)[C@H](Oc2ccccc2)[C@H]1[C@H]1CO1

28
C12H11NO4
C 2.577 0.567 -0.149
H -1.750 1.103 -2.563
H 1.773 -0.860 -1.521
C 1.835 -0.706 -0.441
H -1.801 -0.301 1.477
C -3.380 1.817 -1.344
C 3.975 0.639 0.265
C -1.637 0.361 -0.564
O -0.490 -0.319 -0.907
C -3.959 1.806 -0.077
C -2.212 0.323 0.699
C 0.173 -2.073 0.676
H -3.830 2.390 -2.142
O 3.585 -2.342 0.094
H -3.821 1.029 1.916
C -2.219 1.100 -1.590
N 1.413 -2.682 0.741
H 4.519 1.556 0.078
C 0.408 -0.669 0.114
O 2.911 0.768 1.223
H 0.348 0.037 0.948
H -4.861 2.368 0.114
C 2.442 -1.970 0.152
O -0.869 -2.565 1.020
C -3.372 1.059 0.934
H 1.549 -3.602 1.129
H 4.551 -0.270 0.346
H 2.143 1.439 -0.628
SMILES: O=C1NC(=O)[C@H](Oc2ccccc2)[C@H]1[C@@H]1CO1